# Bond dissociation enthalpy by substituent (calculated, gas phase, 298.15 K, from a machine-learned potential, ±1.7 kJ/mol)

| substituent | molecule | product | bond dissociation enthalpy (kJ/mol) |
| --- | --- | --- | --- |
| benzyl | CP(C)[SiH2]CCc1ccccc1 | CP(C)[SiH]CCc1ccccc1 + [H] | 372.2 |
| trifluoromethoxy | CP(C)[SiH2]COC(F)(F)F | CP(C)[SiH]COC(F)(F)F + [H] | 372.7 |
| bromo | CP(C)[SiH2]CBr | CP(C)[SiH]CBr + [H] | 373.4 |
| methyl | CC[SiH2]P(C)C | CC[SiH]P(C)C + [H] | 374.1 |
| 2-furyl | CP(C)[SiH2]Cc1ccco1 | CP(C)[SiH]Cc1ccco1 + [H] | 376.0 |
| H | C[SiH2]P(C)C | C[SiH]P(C)C + [H] | 382.4 |